## Calculated enthalpies of isomers (gas phase, 298.15 K, machine-learned potential, ±0.012 eV)

### C14H27BFNO2

isomer: ΔH relative to the lowest isomer listed (eV)
C=C[C@H]1CC[C@@H](C(C)(C)C)[C@](F)(N(C)CB(O)O)C1: 0.000
C=C[C@H]1CC[C@H](C(C)(C)C)[C@@](F)(N(C)CB(O)O)C1: 0.085
C=C[C@H]1CC[C@@H](C(C)(C)C)[C@@](F)(N(C)CB(O)O)C1: 0.123
C=C[C@H]1CC[C@H](C(C)(C)C)[C@](F)(N(C)CB(O)O)C1: 0.154

### C12H11FO3

O=C(O)[C@H]1O[C@H]2Cc3ccccc3[C@H]2[C@H]1F: 0.000
O=C(O)[C@H]1O[C@H]2Cc3ccccc3[C@@H]2[C@@H]1F: 0.494
O=C(O)[C@H]1O[C@@H]2Cc3ccccc3[C@H]2[C@H]1F: 0.554
O=C(O)[C@H]1O[C@H]2Cc3ccccc3[C@@H]2[C@H]1F: 0.638

### C15H23F3N2O3Si

C[Si](C)(CCN)CO[C@]1(O)Cc2ncccc2[C@@H](OC(F)(F)F)C1: 0.000
C[Si](C)(CCN)CO[C@]1(O)Cc2ncccc2[C@H](OC(F)(F)F)C1: 0.110

### C7H11NO2S

C[S@](=O)/C(=C/C(N)=O)C1CC1: 0.000
C[S@](=O)/C(=C\C(N)=O)C1CC1: 0.024

### C12H25N2O2P

CC(C)C[P@](C)[C@H]1CC[C@]1(CCO)/C(N)=N/O: 0.000
CC(C)C[P@](C)[C@H]1CC[C@@]1(CCO)/C(N)=N/O: 0.008
CC(C)C[P@](C)[C@@H]1CC[C@]1(CCO)/C(N)=N/O: 0.071
CC(C)C[P@](C)[C@H]1CC[C@]1(CCO)/C(N)=N\O: 0.227

### C10H15F3N4O

FC(F)(F)[C@H]1CCC[C@@H](CNCc2nnon2)C1: 0.000
FC(F)(F)[C@H]1CCC[C@H](CNCc2nnon2)C1: 0.066